Calculated conformers (isolated molecules, atoms numbered as in the SMILES, hydrogens last, ±0.004 eV)

**COC[C@@H]1CC[C@@H](c2ccc([N+](=O)[O-])cc2)CC1**

| conformer | shape | relative energy (eV) |
| --- | --- | --- |
| 1 | C1-O2-C3-C4 180°; O2-C3-C4-C5 -62°; C6-C7-C8-C9 61°; C10-C11-N12-O13 1°; C3 on C4 equatorial; C8 on C7 equatorial | 0.000 |
| 2 | C1-O2-C3-C4 179°; O2-C3-C4-C5 62°; C6-C7-C8-C9 -117°; C10-C11-N12-O13 -1°; C3 on C4 equatorial; C8 on C7 equatorial | 0.007 |
| 3 | C1-O2-C3-C4 71°; O2-C3-C4-C5 178°; C6-C7-C8-C9 62°; C10-C11-N12-O13 -179°; C3 on C4 equatorial; C8 on C7 equatorial | 0.048 |
| 4 | C1-O2-C3-C4 69°; O2-C3-C4-C5 -99°; C6-C7-C8-C9 59°; C10-C11-N12-O13 1°; C3 on C4 equatorial; C8 on C7 equatorial | 0.171 |

**COC[C@@H]1CC[C@H](c2ccccc2)CC1**

| conformer | shape | relative energy (eV) |
| --- | --- | --- |
| 1 | C1-O2-C3-C4 -180°; O2-C3-C4-C5 -62°; C6-C7-C8-C9 -62°; C3 on C4 axial; C8 on C7 equatorial | 0.000 |
| 2 | C1-O2-C3-C4 179°; O2-C3-C4-C5 63°; C6-C7-C8-C9 -62°; C3 on C4 axial; C8 on C7 equatorial | 0.041 |
| 3 | C1-O2-C3-C4 179°; O2-C3-C4-C5 -65°; C6-C7-C8-C9 110° | 0.193 |
| 4 | C1-O2-C3-C4 -179°; O2-C3-C4-C5 65°; C6-C7-C8-C9 -60° | 0.207 |
| 5 | C1-O2-C3-C4 -179°; O2-C3-C4-C5 59°; C6-C7-C8-C9 -63° | 0.223 |